## Proton affinities, computed (isolated molecules, 298.15 K, from a machine-learned potential, ±0.03 eV)

### NC1CCN(C(=O)O)C(=O)C1

| ion formed | atom | proton affinity (eV) |
| --- | --- | --- |
| NC1CCN(C(O)=[OH+])C(=O)C1 | O | 9.096 |
| NC1CCN(C(=O)O)C(=[OH+])C1 | O | 9.095 |
| [NH3+]C1CCN(C(=O)O)C(=O)C1 | N | 8.897 |

### CSc1ccc2ccc(NC(C)=O)nc2c1

| ion formed | atom | proton affinity (eV) |
| --- | --- | --- |
| CSc1ccc2ccc(NC(C)=O)[nH+]c2c1 | N | 10.236 |
| CSc1ccc2ccc(NC(C)=[OH+])nc2c1 | O | 9.223 |
| C[SH+]c1ccc2ccc(NC(C)=O)nc2c1 | S | 8.785 |

### CC(=O)NC(N)C(=O)NCOC(C)=O

| ion formed | atom | proton affinity (eV) |
| --- | --- | --- |
| CC(=O)NC([NH3+])C(=O)NCOC(C)=O | N | 9.594 |
| CC(=O)OCNC(=O)C(N)NC(C)=[OH+] | O | 9.521 |
| CC(=O)NC(N)C(=[OH+])NCOC(C)=O | O | 9.468 |
| CC(=O)NC(N)C(=O)NCOC(C)=[OH+] | O | 9.290 |